Conformers (computed, gas phase, atoms numbered as in the SMILES, hydrogens last, ±0.4 kJ/mol):

O=C[C@@H]1C[C@@H]2CNCCC[C@H](SCS(=O)(=O)[C@@H]3CCCS3)[C@H]2C1:

conformer,shape,ΔE (kJ/mol)
1,O1-C2-C3-C4 -7°; C10-C11-S12-C13 -66°; C11-S12-C13-S14 -110°; S12-C13-S14-O15 -166°; C13-S14-C17-C18 -61°,0.00
2,O1-C2-C3-C4 5°; C10-C11-S12-C13 82°; C11-S12-C13-S14 78°; S12-C13-S14-O15 -44°; C13-S14-C17-C18 -78°,1.54
3,O1-C2-C3-C4 121°; C10-C11-S12-C13 82°; C11-S12-C13-S14 80°; S12-C13-S14-O15 -62°; C13-S14-C17-C18 173°,3.41
4,O1-C2-C3-C4 121°; C10-C11-S12-C13 81°; C11-S12-C13-S14 81°; S12-C13-S14-O15 -47°; C13-S14-C17-C18 -76°,5.85

O=C[C@@H]1C[C@@H]2CO[C@H](Cl)[C@]2(O)O1:

conformer,shape,ΔE (kJ/mol)
1,O1-C2-C3-C4 -36°; C8-C10-O11-H21 -73°,0.00
2,O1-C2-C3-C4 -23°; C8-C10-O11-H21 -83°,0.45
3,O1-C2-C3-C4 -45°; C8-C10-O11-H21 -176°,3.47
4,O1-C2-C3-C4 -90°; C8-C10-O11-H21 -71°,4.33
5,O1-C2-C3-C4 104°; C8-C10-O11-H21 -73°,14.20

O=C[C@@H]1C[C@@H]2SCO[C@@H]12:

conformer,shape,ΔE (kJ/mol)
1,O1-C2-C3-C4 6°,0.00
2,O1-C2-C3-C4 -119°,1.20